**Geometry and vibrations (calculated, isolated molecules, Å, at the energy minimum)**

NC(=O)[C@@H]1NCC[C@H](C(=O)Oc2cc3cnncc3cn2)CN1, C14H16N6O3

Harmonic vibrations (cm^-1): 16, 20, 31, 54, 63, 70, 107, 137, 150, 164, 176, 217, 237, 273, 290, 301, 325, 345, 364, 382, 408, 447, 458, 474, 477, 504, 524, 534, 543, 556, 600, 656, 676, 686, 709, 725, 749, 781, 802, 814, 824, 829, 858, 863, 901, 920, 921, 924, 951, 953, 956, 972, 981, 994, 1029, 1051, 1091, 1105, 1122, 1135, 1169, 1175, 1179, 1196, 1201, 1234, 1276, 1283, 1289, 1302, 1320, 1329, 1338, 1340, 1345, 1370, 1381, 1386, 1390, 1409, 1421, 1423, 1458, 1487, 1499, 1503, 1506, 1507, 1515, 1590, 1594, 1630, 1668, 1767, 1826, 2934, 2939, 3041, 3052, 3054, 3088, 3101, 3102, 3169, 3171, 3173, 3213, 3518, 3526, 3587, 3735
Zero-point energy: 813 kJ/mol
Entropy at 298.15 K (vibrations below 60 cm^-1 counted as 60): 602.7 J/(mol K)
Rotational constants (GHz): 0.899, 0.087, 0.084

39
NC(=O)[C@@H]1NCC[C@H](C(=O)Oc2cc3cnncc3cn2)CN1 C14H16N6O3
C -2.0026 0.3254 1.7708
H 6.1177 -0.6073 1.2380
N -4.1253 -0.8040 1.1326
N 2.3218 1.3939 -1.1181
H -4.8709 -1.4153 1.4454
C 3.5228 -0.0951 0.3519
H 5.9724 3.0690 -1.8759
C 2.3831 0.3769 -0.2455
C -3.1050 -0.6542 2.1577
N 7.0807 1.8692 -0.6769
N -4.8179 -1.8206 -2.1883
H -2.6334 -1.6166 2.4111
C 5.9328 2.2364 -1.1839
C 4.6938 1.6168 -0.8800
H 3.4841 -0.9224 1.0448
H -1.4130 0.5438 2.6611
H -1.3397 0.9069 -1.1287
C 0.2781 0.4466 0.7500
N -3.0236 -0.2607 -0.9302
C 4.7272 0.5478 0.0204
O 1.1859 -0.2628 -0.0015
H -4.1558 -1.1827 -2.5929
H -5.5721 -2.2107 -2.7214
C -4.8284 -1.9595 -0.8501
H -1.0544 -0.8008 -1.3794
C 6.0102 0.2074 0.5324
N 7.1157 0.8238 0.2086
H 3.3907 2.8211 -2.1268
C -3.6399 -1.3064 -0.1317
H -0.8869 -1.2878 0.8989
H -3.6011 -0.2902 3.0566
H -2.8967 -2.1131 -0.0173
C -1.0643 -0.2273 0.7021
H -2.4394 1.2719 1.4469
C -1.5883 -0.0867 -0.7535
O 0.5631 1.4577 1.3211
H -3.5065 0.5987 -0.7001
O -5.6640 -2.5889 -0.2257
C 3.4492 1.9998 -1.4226

NC(=O)[C@@H]1NCC[C@H](O)O1, C5H10N2O3

Harmonic vibrations (cm^-1): 56, 131, 168, 177, 292, 312, 335, 338, 399, 430, 449, 522, 544, 566, 628, 655, 726, 830, 874, 908, 953, 994, 1034, 1088, 1099, 1114, 1127, 1170, 1194, 1223, 1262, 1316, 1341, 1344, 1377, 1392, 1414, 1431, 1450, 1475, 1487, 1514, 1615, 1775, 2895, 2948, 3026, 3049, 3105, 3113, 3550, 3603, 3744, 3817
Zero-point energy: 439 kJ/mol
Entropy at 298.15 K (vibrations below 60 cm^-1 counted as 60): 396.1 J/(mol K)
Rotational constants (GHz): 2.338, 1.001, 0.734

20
NC(=O)[C@@H]1NCC[C@H](O)O1 C5H10N2O3
C 0.4024 -1.3274 0.7625
C 1.6088 -0.0269 -0.9955
H -0.6265 -2.9072 0.4496
N 0.4059 0.7866 -1.0752
H 2.0746 -0.0770 -1.9773
N -2.5344 1.4074 0.6960
O -1.2181 2.9345 -0.3558
H 0.5797 1.7270 -1.4053
C 1.1962 -1.4171 -0.5283
H 2.0669 -2.0507 -0.3631
H 0.4645 1.2211 0.9986
O -0.1166 -2.5415 1.1777
H 0.5615 -1.8776 -1.2882
O -0.6842 -0.4199 0.6014
H 2.3464 0.3889 -0.2922
H 1.0337 -0.9695 1.5824
C -1.3855 1.8379 0.1445
C -0.2256 0.8557 0.2151
H -3.3422 1.9995 0.6477
H -2.6076 0.4561 1.0056

NC(=O)[C@@H]1NCC[C@@]1(O)N(c1csnc1N)C(F)F, C9H13F2N5O2S

Harmonic vibrations (cm^-1): 31, 49, 61, 67, 83, 106, 116, 140, 164, 183, 227, 244, 264, 275, 322, 336, 341, 383, 391, 424, 446, 482, 499, 525, 567, 584, 596, 609, 622, 663, 698, 703, 722, 751, 787, 794, 798, 823, 829, 852, 869, 878, 892, 953, 978, 1023, 1061, 1065, 1073, 1124, 1130, 1138, 1140, 1146, 1177, 1200, 1234, 1241, 1269, 1284, 1300, 1313, 1348, 1373, 1375, 1433, 1444, 1449, 1469, 1489, 1504, 1510, 1528, 1589, 1638, 1644, 1737, 3055, 3059, 3067, 3107, 3131, 3169, 3260, 3535, 3540, 3558, 3591, 3647, 3694
Zero-point energy: 646 kJ/mol
Entropy at 298.15 K (vibrations below 60 cm^-1 counted as 60): 563.4 J/(mol K)
Rotational constants (GHz): 0.468, 0.361, 0.270

32
NC(=O)[C@@H]1NCC[C@@]1(O)N(c1csnc1N)C(F)F C9H13F2N5O2S
C 1.0563 -1.5195 1.5285
H 2.5856 -0.5964 2.7726
H 1.8239 -2.2361 1.2451
H 1.7428 1.3530 2.2544
H 0.4338 -2.9862 -0.3213
H 0.1356 -2.0504 1.7718
C 0.1737 0.6501 1.2177
H -3.7749 0.2973 -0.9681
C 1.5006 -0.6317 2.7004
O 2.0357 -0.1559 -0.1449
C 0.7947 -0.5180 0.4070
C -1.8856 0.4474 -1.6180
C 0.2271 1.9911 0.5083
N -0.9446 2.6152 0.3102
C 0.1953 0.4745 -2.5791
O 1.3099 2.4648 0.1757
H -2.7020 -0.7802 -0.2660
H 1.1109 -1.0122 3.6431
H -0.8587 0.3815 1.4507
H 1.2285 0.2725 -2.8063
N -2.1381 1.3261 -2.5593
H -0.9415 3.4383 -0.2674
C 0.0764 -2.3172 -1.0958
H -1.8055 2.1036 0.4125
N -2.8310 0.1453 -0.6477
N 0.9717 0.7235 2.4350
H 2.0720 0.8143 -0.2038
S -0.7638 1.5641 -3.4515
C -0.5583 -0.0765 -1.5772
F 0.9639 -2.3593 -2.1294
F -1.0866 -2.8034 -1.6033
N -0.1481 -1.0196 -0.5937

NC(=O)[C@@H]1NCC[C@@H]1C(=O)Nc1cnnc(N)c1O, C10H14N6O3

Harmonic vibrations (cm^-1): 26, 31, 54, 85, 96, 102, 140, 152, 202, 220, 232, 264, 319, 327, 334, 355, 376, 410, 437, 474, 490, 491, 510, 523, 570, 579, 600, 626, 632, 667, 683, 729, 753, 784, 790, 810, 849, 871, 893, 895, 911, 913, 940, 964, 1009, 1019, 1049, 1066, 1098, 1113, 1116, 1156, 1165, 1215, 1239, 1252, 1272, 1292, 1310, 1315, 1324, 1329, 1339, 1352, 1388, 1412, 1426, 1432, 1444, 1503, 1524, 1533, 1602, 1612, 1625, 1644, 1675, 1710, 1768, 2954, 2999, 3082, 3111, 3119, 3137, 3168, 3333, 3347, 3560, 3582, 3590, 3710, 3714
Zero-point energy: 693 kJ/mol
Entropy at 298.15 K (vibrations below 60 cm^-1 counted as 60): 546.2 J/(mol K)
Rotational constants (GHz): 0.683, 0.246, 0.226

33
NC(=O)[C@@H]1NCC[C@@H]1C(=O)Nc1cnnc(N)c1O C10H14N6O3
H -1.2328 -3.2105 2.6600
N -0.1731 -2.1371 -2.2170
H 0.7972 -2.0725 -1.9656
H -0.8981 -0.0251 0.5824
C -1.3538 2.1577 -0.6639
C 0.4399 -1.9058 2.1886
C 0.9623 -0.5534 0.0911
O 2.2806 2.2428 -0.2278
H -2.5944 -2.1086 0.9654
O -2.3198 -1.8834 -1.5387
C 0.6326 -1.9250 0.6465
H 1.0459 -2.6725 2.6641
H 1.4534 5.6097 -1.3576
C -0.7318 -2.4307 0.1449
H 0.7407 -0.9440 2.5989
N -0.5398 4.2069 -1.2809
H -0.4309 -1.8579 -3.1476
C 0.6879 3.7850 -1.0233
H -2.2258 1.5248 -0.5506
H 2.4121 1.2686 -0.2864
H -0.7319 -3.5290 0.2180
O 2.0525 -0.3380 -0.4433
N -0.0250 0.3565 0.2120
H -1.4903 -1.5399 3.1885
C -1.0641 -2.1591 2.4032
C -1.1522 -2.0955 -1.2780
C 0.9931 2.4949 -0.5210
H 2.5835 4.4568 -0.7953
H 1.4505 -2.5757 0.3492
C -0.0799 1.6546 -0.3350
N 1.7240 4.6451 -1.2790
N -1.6368 -1.8157 1.1038
N -1.5758 3.3761 -1.1057

NC(=O)[C@@H]1NCC[C@@H]2[C@H]3CCCS[C@@H]3NC[C@H]21, C12H21N3OS

Harmonic vibrations (cm^-1): 43, 53, 74, 111, 125, 137, 198, 213, 248, 282, 296, 304, 308, 339, 347, 379, 389, 401, 419, 466, 493, 511, 541, 556, 581, 617, 654, 701, 763, 777, 826, 829, 843, 868, 889, 898, 911, 939, 946, 984, 999, 1024, 1047, 1067, 1069, 1083, 1096, 1116, 1119, 1126, 1136, 1150, 1164, 1177, 1188, 1195, 1209, 1224, 1232, 1266, 1278, 1290, 1316, 1325, 1326, 1336, 1350, 1352, 1360, 1368, 1382, 1383, 1389, 1392, 1395, 1410, 1415, 1472, 1482, 1485, 1485, 1492, 1495, 1500, 1512, 1599, 1765, 2953, 2967, 2979, 2991, 3000, 3002, 3012, 3029, 3032, 3035, 3036, 3077, 3084, 3085, 3102, 3104, 3116, 3492, 3504, 3589, 3736
Zero-point energy: 881 kJ/mol
Entropy at 298.15 K (vibrations below 60 cm^-1 counted as 60): 519.0 J/(mol K)
Rotational constants (GHz): 0.847, 0.257, 0.209

38
NC(=O)[C@@H]1NCC[C@@H]2[C@H]3CCCS[C@@H]3NC[C@H]21 C12H21N3OS
H -0.1427 4.7475 -0.2457
H -1.8005 4.7657 1.6091
C 0.1680 -3.7077 0.2197
N -1.7094 -0.0891 1.6798
H -0.5727 0.0512 -1.3750
H 2.8187 -1.1428 -2.3982
C -1.5361 1.1405 0.9305
H -0.7774 2.5911 -1.2939
H 0.5771 1.3396 1.1350
C -0.0073 -1.2108 0.2556
C -0.1452 1.3086 0.3089
C 0.1636 0.0776 -0.5579
H 1.6765 0.9768 -1.8286
H -1.1051 -0.0654 2.4945
C -0.2713 3.8556 0.3723
H -1.5255 -2.1498 1.4948
C -0.0428 2.6134 -0.4804
C 1.8066 -1.1442 -1.9949
C -1.6575 3.8807 0.9905
N 1.6513 -2.3287 -1.1548
H -2.2787 1.1378 0.1237
H 2.1507 -3.5663 0.6893
N 1.2999 -4.0681 0.8693
C -1.4031 -1.2646 0.8742
C 0.2983 -2.4394 -0.6117
H 0.7313 -1.1956 1.0671
H -2.4221 3.8937 0.2109
H -2.1501 -1.3336 0.0784
H 1.1085 -1.1584 -2.8450
S -1.9625 2.4749 2.0817
H 2.3055 0.1813 -0.3858
H -0.4674 -2.5109 -1.3961
O -0.8855 -4.3097 0.3170
H 0.9386 2.6872 -0.9480
H 1.2889 -4.8934 1.4388
H 1.8456 -3.1524 -1.7118
C 1.5567 0.1100 -1.1796
H 0.4771 3.8975 1.1664

NC(=O)[C@@H]1NCNC[C@]1(Oc1nc2ccnnc2[nH]1)OC(F)(F)F, C11H12F3N7O3

Harmonic vibrations (cm^-1): 22, 43, 46, 61, 62, 81, 97, 114, 123, 163, 174, 213, 246, 249, 259, 280, 302, 345, 354, 393, 417, 434, 444, 462, 472, 482, 509, 524, 560, 574, 589, 596, 630, 632, 642, 657, 672, 698, 709, 741, 782, 800, 811, 845, 859, 863, 881, 906, 940, 950, 968, 975, 985, 1032, 1036, 1062, 1087, 1119, 1127, 1148, 1164, 1175, 1179, 1217, 1224, 1229, 1236, 1250, 1266, 1288, 1307, 1325, 1338, 1354, 1370, 1378, 1401, 1419, 1439, 1466, 1472, 1474, 1512, 1529, 1531, 1583, 1616, 1620, 1671, 1776, 3032, 3040, 3075, 3077, 3143, 3197, 3218, 3532, 3533, 3575, 3663, 3710
Zero-point energy: 693 kJ/mol
Entropy at 298.15 K (vibrations below 60 cm^-1 counted as 60): 611.6 J/(mol K)
Rotational constants (GHz): 0.397, 0.163, 0.150

36
NC(=O)[C@@H]1NCNC[C@]1(Oc1nc2ccnnc2[nH]1)OC(F)(F)F C11H12F3N7O3
C 1.2525 0.1888 0.2627
F 4.5973 -0.6199 0.6305
H 2.8953 1.8379 -3.1537
H 1.0396 3.3145 1.9867
C 0.3808 2.7887 1.2950
C 0.9313 0.5018 1.7454
H 1.8599 0.8221 2.2157
H 0.9971 3.3551 -0.5886
N -0.0529 1.5482 1.8890
H -0.9218 1.2229 1.4850
C -2.3399 -2.4873 -0.6357
C -3.9756 -1.1857 0.4628
C -2.6491 -1.3520 0.1404
H -0.5050 3.4041 1.1259
O 0.7424 -1.0635 -0.2019
H 0.5869 -0.4013 2.2420
H -0.3187 1.2115 -0.7469
F 3.3111 -1.9895 -0.3982
O 0.8456 0.4454 -2.8319
H -0.4025 -3.0338 -1.3882
O 2.6504 0.0908 0.0340
C -0.5563 -1.3140 -0.1723
N -1.5005 -0.6283 0.4208
C 0.7608 1.3414 -0.6278
N -3.1657 -3.4007 -1.0895
F 2.8838 -1.4568 1.6362
C 1.3456 1.2071 -2.0286
C 3.3355 -0.9873 0.4727
N 2.4030 2.0126 -2.2954
H -4.3466 -0.3630 1.0551
N -0.9712 -2.4375 -0.8134
C -4.8254 -2.1778 -0.0372
H -5.8866 -2.1369 0.1624
N -4.4547 -3.2299 -0.7741
N 1.1438 2.5747 0.0381
H 2.9098 2.3974 -1.5168